# Calculated effects of one substituent (isolated molecules, 298.15 K, ±0.6 kcal/mol)

## Bond dissociation enthalpy

substituent: molecule | product | bond dissociation enthalpy (kcal/mol)
ethyl: CCc1ccc2cc(NC(C)=O)oc2c1 | CCc1[c]cc2cc(NC(C)=O)oc2c1 + [H] | 113.0
cyclopropyl: CC(=O)Nc1cc2ccc(C3CC3)cc2o1 | CC(=O)Nc1cc2c[c]c(C3CC3)cc2o1 + [H] | 113.2
bromo: CC(=O)Nc1cc2ccc(Br)cc2o1 | CC(=O)Nc1cc2c[c]c(Br)cc2o1 + [H] | 114.3
chloro: CC(=O)Nc1cc2ccc(Cl)cc2o1 | CC(=O)Nc1cc2c[c]c(Cl)cc2o1 + [H] | 114.8
formyl: CC(=O)Nc1cc2ccc(C=O)cc2o1 | CC(=O)Nc1cc2c[c]c(C=O)cc2o1 + [H] | 115.3

## Deprotonation enthalpy

substituent: molecule | product | deprotonation enthalpy (kcal/mol)
carbamoyl: NC(=O)c1cccc(OC[N+](=O)[O-])c1 | NC(=O)c1cccc(O[CH-][N+](=O)[O-])c1 | 342.0
bromo: O=[N+]([O-])COc1cccc(Br)c1 | O=[N+]([O-])[CH-]Oc1cccc(Br)c1 | 345.5
mercapto: O=[N+]([O-])COc1cccc(S)c1 | O=[N+]([O-])[CH-]Oc1cccc(S)c1 | 346.7
tert-butyl: CC(C)(C)c1cccc(OC[N+](=O)[O-])c1 | CC(C)(C)c1cccc(O[CH-][N+](=O)[O-])c1 | 349.2
ethyl: CCc1cccc(OC[N+](=O)[O-])c1 | CCc1cccc(O[CH-][N+](=O)[O-])c1 | 349.7

nitro: O=[N+]([O-])c1ccc(C2CO2)[nH]1 | O=[N+]([O-])c1ccc(C2CO2)[n-]1 | 332.1
4-cyanophenyl: N#Cc1ccc(-c2ccc(C3CO3)[nH]2)cc1 | N#Cc1ccc(-c2ccc(C3CO3)[n-]2)cc1 | 333.9
phenyl: c1ccc(-c2ccc(C3CO3)[nH]2)cc1 | c1ccc(-c2ccc(C3CO3)[n-]2)cc1 | 344.2
4-aminophenyl: Nc1ccc(-c2ccc(C3CO3)[nH]2)cc1 | Nc1ccc(-c2ccc(C3CO3)[n-]2)cc1 | 346.7
propynyl: CC#Cc1ccc(C2CO2)[nH]1 | CC#Cc1ccc(C2CO2)[n-]1 | 348.3